Computed enthalpies of isomers (isolated molecules, 298.15 K)

C10H12O2 (±0.2 kcal/mol)

isomer: ΔH relative to the lowest isomer listed (kcal/mol)
CO/C=C/[C@@H]1C[C@@H]1c1ccco1: 0.0
CO/C=C/[C@@H]1C[C@H]1c1ccco1: 0.0
CO/C=C\[C@@H]1C[C@@H]1c1ccco1: 1.2
CO/C=C\[C@@H]1C[C@H]1c1ccco1: 2.3

C15H14N2O2S2 (±0.3 kcal/mol)

NS(=O)(=O)c1cccc2c1SC[C@@H]2/N=C/c1ccccc1: 0.0
NS(=O)(=O)c1cccc2c1SC[C@@H]2/N=C\c1ccccc1: 5.1

C8H14FOP (±0.5 kcal/mol)

CP(C)[C@@H]1CC[C@H](CF)C1=O: 0.0
C=C[C@@H](O/C=C\CF)P(C)C: 41.7